# Computed geometry and vibrations (gas phase, Å, at the energy minimum)

## Oc1ccnc(Cc2ccccc2)n1, C11H10N2O

Harmonic vibrations (cm^-1): 18, 24, 55, 168, 211, 234, 260, 359, 410, 438, 465, 476, 535, 558, 564, 613, 628, 702, 715, 754, 783, 811, 843, 859, 865, 934, 934, 988, 1001, 1005, 1006, 1015, 1020, 1051, 1090, 1109, 1169, 1179, 1198, 1200, 1226, 1257, 1312, 1334, 1342, 1364, 1384, 1451, 1483, 1489, 1498, 1532, 1627, 1634, 1651, 1656, 3077, 3137, 3176, 3179, 3185, 3189, 3196, 3207, 3236, 3779
Zero-point energy: 119.9 kcal/mol
Entropy at 298.15 K (vibrations below 60 cm^-1 counted as 60): 437.8 J/(mol K)
Rotational constants (GHz): 1.434, 0.412, 0.371

24
C11H10N2O
O 0.8488 -3.7403 -1.2936
C 0.3625 -2.9724 -0.3095
C -0.7459 -3.4116 0.4124
C -1.1754 -2.5626 1.4084
N -0.5858 -1.3883 1.6805
C 0.4595 -1.0740 0.9221
C 1.1064 0.2619 1.1545
C 0.4674 1.3103 0.2750
C 1.0690 1.7002 -0.9190
C 0.4591 2.6388 -1.7451
C -0.7624 3.1948 -1.3844
C -1.3710 2.8073 -0.1947
C -0.7605 1.8695 0.6288
N 0.9676 -1.8231 -0.0683
H 1.6013 -3.2627 -1.6624
H -1.2218 -4.3543 0.1969
H -2.0266 -2.8217 2.0238
H 2.1672 0.1842 0.9262
H 0.9801 0.5253 2.2023
H 2.0179 1.2645 -1.2026
H 0.9387 2.9355 -2.6675
H -1.2373 3.9250 -2.0239
H -2.3210 3.2363 0.0918
H -1.2379 1.5577 1.5484

## CN(C)C/C=C\c1cccc(S(C)(=O)=O)c1, C12H17NO2S

Harmonic vibrations (cm^-1): 24, 41, 63, 77, 105, 115, 133, 198, 224, 233, 264, 266, 274, 301, 316, 326, 396, 402, 412, 439, 445, 460, 485, 528, 547, 612, 674, 701, 709, 754, 779, 827, 879, 892, 949, 962, 975, 980, 992, 1001, 1007, 1015, 1054, 1065, 1080, 1107, 1124, 1127, 1178, 1184, 1187, 1214, 1228, 1263, 1300, 1317, 1324, 1348, 1351, 1373, 1389, 1442, 1447, 1456, 1460, 1463, 1472, 1493, 1498, 1506, 1513, 1515, 1518, 1616, 1645, 1687, 2934, 2937, 2946, 3058, 3064, 3081, 3083, 3127, 3130, 3145, 3165, 3165, 3169, 3174, 3176, 3200, 3216
Zero-point energy: 172.3 kcal/mol
Entropy at 298.15 K (vibrations below 60 cm^-1 counted as 60): 535.3 J/(mol K)
Rotational constants (GHz): 0.631, 0.373, 0.258

33
C12H17NO2S
C -1.9412 2.1468 1.9728
N -1.3211 1.6880 0.7427
C -2.1369 2.0517 -0.4051
C 0.0178 2.2548 0.5900
C 0.9721 1.8261 1.6679
C 1.7355 0.7234 1.6569
C 1.7883 -0.3113 0.6155
C 2.9887 -1.0006 0.3996
C 3.1043 -1.9579 -0.5997
C 2.0122 -2.2614 -1.4057
C 0.8152 -1.5949 -1.1744
S -0.5885 -1.9630 -2.1789
C -1.5637 -3.0191 -1.1513
O -1.3298 -0.7504 -2.3757
O -0.1417 -2.7315 -3.3038
C 0.6834 -0.6367 -0.1760
H -2.9340 1.7099 2.0612
H -2.0417 3.2436 2.0022
H -1.3492 1.8303 2.8295
H -2.2325 3.1430 -0.5141
H -3.1333 1.6292 -0.2874
H -1.6989 1.6395 -1.3126
H 0.3976 1.9406 -0.3841
H -0.0336 3.3556 0.5786
H 1.0808 2.4903 2.5167
H 2.4296 0.5847 2.4787
H 3.8459 -0.7668 1.0177
H 4.0466 -2.4628 -0.7567
H 2.0763 -2.9868 -2.2035
H -0.9885 -3.9091 -0.9130
H -2.4442 -3.2756 -1.7364
H -1.8450 -2.4751 -0.2537
H -0.2703 -0.1547 0.0022

## Oc1cc(C2CC2)[nH]n1, C6H8N2O

Harmonic vibrations (cm^-1): 6, 123, 164, 286, 366, 382, 390, 465, 499, 586, 691, 711, 742, 789, 808, 836, 908, 943, 1003, 1033, 1060, 1086, 1096, 1134, 1155, 1190, 1207, 1222, 1238, 1313, 1386, 1455, 1474, 1514, 1544, 1563, 1630, 3150, 3156, 3162, 3238, 3252, 3282, 3691, 3819
Zero-point energy: 86.8 kcal/mol
Entropy at 298.15 K (vibrations below 60 cm^-1 counted as 60): 368.6 J/(mol K)
Rotational constants (GHz): 4.980, 0.981, 0.862

17
C6H8N2O
O 2.0773 2.3063 2.0029
C 1.2795 1.3226 1.5395
C 0.4609 1.4028 0.3983
C -0.1491 0.1662 0.3358
C -1.1445 -0.3902 -0.5994
C -0.8612 -1.6998 -1.2914
C -0.8368 -0.4168 -2.0699
N 0.3176 -0.5386 1.3900
N 1.2051 0.1519 2.1461
H 2.5190 1.9631 2.7852
H 0.3351 2.2327 -0.2716
H -2.1772 -0.2073 -0.3352
H -1.6890 -2.3738 -1.4456
H 0.0873 -2.1735 -1.0881
H 0.1267 -0.0376 -2.3733
H -1.6478 -0.2221 -2.7538
H 0.0971 -1.4860 1.6303

## Cc1ccc([C@@H](C=O)/C=C/C(F)(F)F)cc1, C12H11F3O

Harmonic vibrations (cm^-1): 14, 25, 31, 46, 59, 87, 103, 132, 184, 202, 244, 279, 334, 371, 400, 413, 416, 428, 526, 553, 564, 586, 644, 688, 710, 738, 752, 822, 834, 856, 859, 877, 949, 967, 989, 997, 1007, 1024, 1042, 1066, 1084, 1132, 1168, 1175, 1204, 1209, 1243, 1269, 1305, 1309, 1328, 1339, 1348, 1362, 1416, 1419, 1445, 1497, 1502, 1555, 1623, 1665, 1737, 1777, 2942, 2999, 3042, 3109, 3131, 3167, 3169, 3184, 3186, 3192, 3197
Zero-point energy: 127.6 kcal/mol
Entropy at 298.15 K (vibrations below 60 cm^-1 counted as 60): 532.2 J/(mol K)
Rotational constants (GHz): 0.719, 0.292, 0.239

27
C12H11F3O
C 0.0282 1.0437 -4.0235
C -0.2697 0.6072 -2.6174
C -1.1130 1.3542 -1.7980
C -1.3729 0.9610 -0.4890
C -0.7920 -0.1899 0.0338
C -1.0592 -0.6267 1.4534
C -1.5554 -2.0633 1.4546
O -1.0784 -2.9501 2.1161
C 0.0903 -0.4511 2.4034
C 1.1982 0.2260 2.1236
C 2.3014 0.3982 3.1097
F 2.0552 -0.1880 4.2824
F 3.4514 -0.1097 2.6433
F 2.5286 1.6981 3.3544
C 0.0516 -0.9441 -0.7837
C 0.3062 -0.5497 -2.0901
H -0.7781 1.6561 -4.4221
H 0.1635 0.1855 -4.6793
H 0.9440 1.6347 -4.0595
H -1.5759 2.2517 -2.1877
H -2.0327 1.5555 0.1300
H -1.9052 -0.0373 1.8307
H -2.4090 -2.2494 0.7794
H -0.0226 -0.9142 3.3749
H 1.3720 0.6942 1.1643
H 0.5151 -1.8420 -0.3932
H 0.9585 -1.1504 -2.7104